Computed geometry and vibrations (isolated molecules, Å, at the energy minimum):

**Cc1ccccc1OCc1ccccc1, C14H14O**

Frequencies (harmonic, cm-1): 26, 33, 48, 138, 150, 181, 209, 228, 286, 328, 389, 408, 447, 465, 501, 524, 555, 585, 626, 643, 708, 726, 739, 762, 763, 817, 835, 859, 862, 922, 942, 986, 990, 1007, 1007, 1018, 1042, 1049, 1065, 1068, 1080, 1107, 1148, 1173, 1179, 1196, 1217, 1234, 1262, 1295, 1315, 1330, 1345, 1357, 1405, 1420, 1477, 1486, 1488, 1505, 1509, 1533, 1536, 1635, 1639, 1653, 1656, 3030, 3041, 3093, 3104, 3130, 3164, 3173, 3183, 3188, 3191, 3200, 3206, 3209, 3218
Zero-point energy: 635.5 kJ/mol
Entropy at 298.15 K (vibrations below 60 cm^-1 counted as 60): 468.7 J/(mol K)
Rotational constants (GHz): 1.200, 0.362, 0.335

29
C14H14O
H -3.6840 1.2608 -2.1467
O -1.4362 -0.0185 0.6331
C 3.0362 -0.0444 2.4844
H -2.4324 0.0275 -3.7152
C -0.7334 -1.2109 -3.2742
C 0.7351 0.0886 1.7588
H -0.5772 -1.6090 1.6378
C -1.7749 -0.3468 -2.9412
H -3.7959 0.5073 -0.5489
H 0.1823 1.8915 0.7461
H 0.5816 -1.6529 -0.1872
C -1.1435 -0.4417 -0.6338
H 3.8325 -0.5958 2.9642
C -3.1188 0.9775 -1.2614
C -0.0944 -1.2974 -0.9496
C 0.9822 1.3556 1.2381
C 3.2786 1.2220 1.9636
H 1.5867 -1.6004 2.7730
C -0.6441 -0.5191 1.6939
H -1.2036 -0.2652 2.5934
H -2.7396 1.8819 -0.7856
H 4.2635 1.6604 2.0385
H -0.5799 -1.5062 -4.3019
H 0.9212 -2.3453 -2.5156
C 2.2496 1.9185 1.3388
C 0.1030 -1.6812 -2.2755
H 2.4342 2.9002 0.9261
C -1.9985 0.0516 -1.6303
C 1.7699 -0.6087 2.3773

**Cc1ccccc1Oc1ccccc1, C13H12O**

Frequencies (harmonic, cm-1): 29, 46, 79, 113, 177, 206, 283, 289, 322, 419, 441, 459, 504, 514, 551, 592, 617, 636, 702, 730, 752, 765, 791, 824, 837, 880, 890, 906, 960, 980, 996, 997, 1007, 1016, 1044, 1059, 1066, 1100, 1133, 1170, 1171, 1187, 1211, 1240, 1280, 1305, 1321, 1325, 1355, 1419, 1478, 1488, 1491, 1508, 1527, 1531, 1629, 1639, 1647, 1659, 3040, 3106, 3135, 3176, 3184, 3191, 3191, 3202, 3203, 3208, 3212, 3214
Zero-point energy: 558.4 kJ/mol
Entropy at 298.15 K (vibrations below 60 cm^-1 counted as 60): 446.8 J/(mol K)
Rotational constants (GHz): 1.643, 0.422, 0.409

26
C13H12O
C -0.0680 1.5978 -1.6529
H 3.5324 -3.2396 -0.3829
C -3.1085 0.6546 1.2558
H 0.6719 2.2652 -1.2133
C 3.4450 -1.2737 0.4864
C -1.7622 0.5640 1.5916
H -0.5005 2.0789 -2.5269
C -1.1360 1.2611 -0.6553
C 1.5292 -2.4701 -0.3252
O 0.5317 0.8130 1.0115
H 1.0910 -3.3475 -0.7799
C -2.4917 1.3394 -0.9686
H -3.8642 0.4272 1.9938
C 2.6342 -0.2075 0.8451
H -1.4436 0.2698 2.5815
H -0.3652 -1.4625 -0.1394
C 2.8981 -2.4113 -0.1029
C 0.7003 -1.4086 0.0318
C 1.2628 -0.2791 0.6147
C -3.4727 1.0379 -0.0290
H -4.5163 1.1102 -0.2990
C -0.8002 0.8597 0.6386
H -2.7792 1.6510 -1.9642
H 4.5089 -1.2151 0.6673
H 3.0412 0.6831 1.3016
H 0.4617 0.7021 -1.9801

**Cc1ccccc1Oc1sncc1C(=O)Oc1nncs1, C13H9N3O3S2**

Frequencies (harmonic, cm-1): 13, 23, 33, 41, 46, 77, 82, 123, 152, 155, 175, 227, 251, 269, 303, 323, 346, 365, 440, 455, 484, 509, 537, 555, 557, 600, 618, 621, 626, 637, 698, 724, 731, 767, 773, 776, 780, 806, 823, 834, 876, 877, 910, 933, 959, 991, 1001, 1009, 1058, 1068, 1078, 1130, 1158, 1174, 1198, 1235, 1252, 1258, 1276, 1308, 1309, 1323, 1411, 1423, 1462, 1476, 1489, 1493, 1506, 1508, 1530, 1584, 1632, 1659, 1780, 3039, 3106, 3139, 3183, 3196, 3204, 3211, 3215, 3238
Zero-point energy: 539.6 kJ/mol
Entropy at 298.15 K (vibrations below 60 cm^-1 counted as 60): 584.4 J/(mol K)
Rotational constants (GHz): 0.459, 0.162, 0.130

30
C13H9N3O3S2
C 1.1861 -2.2874 -1.0635
C -0.8129 2.3074 0.2765
C 0.6144 2.4453 -0.1619
C -0.2652 -1.7199 -3.0387
O 1.4595 -1.8388 0.1959
H -1.1899 4.3965 0.5163
C -1.6135 3.4040 0.5898
C -3.4847 1.9712 1.1061
C 2.4527 -2.4090 0.9212
N -1.2183 -0.9575 -3.5154
C -0.6616 -0.5173 -1.1307
S -1.7507 0.0687 -2.3267
O -0.6065 -0.0708 0.1215
C 0.1124 -1.5221 -1.6821
C -2.7083 0.8576 0.8052
H 0.9273 3.4852 -0.1136
H -3.0975 -0.1471 0.8887
H 4.9850 -4.2016 2.3124
H 1.2728 1.8495 0.4690
S 3.4208 -3.7613 0.4538
N 3.7308 -2.5836 2.7080
C -1.4015 1.0518 0.3938
H -4.5075 1.8432 1.4286
O 1.7794 -3.1948 -1.5857
C -2.9341 3.2425 0.9971
N 2.7140 -1.9072 2.0856
H 0.2008 -2.4533 -3.6814
H -3.5304 4.1113 1.2356
C 4.1830 -3.5607 1.9829
H 0.7437 2.0980 -1.1881

**Cc1ccccc1[P@@](C)C[N+](=O)[O-], C9H12NO2P**

Frequencies (harmonic, cm-1): 36, 43, 72, 122, 154, 182, 194, 222, 238, 275, 278, 313, 382, 425, 449, 477, 518, 554, 584, 678, 709, 724, 730, 759, 787, 814, 838, 882, 912, 933, 946, 963, 1002, 1008, 1060, 1067, 1096, 1158, 1182, 1206, 1232, 1261, 1302, 1317, 1331, 1395, 1411, 1445, 1471, 1473, 1479, 1494, 1503, 1518, 1598, 1616, 1642, 3029, 3040, 3094, 3103, 3123, 3128, 3140, 3174, 3183, 3189, 3202, 3213
Zero-point energy: 520.8 kJ/mol
Entropy at 298.15 K (vibrations below 60 cm^-1 counted as 60): 472.6 J/(mol K)
Rotational constants (GHz): 1.011, 0.577, 0.556

25
C9H12NO2P
H 2.9672 -1.1916 0.9289
N 1.6115 -1.7230 -0.5622
H -0.2576 -0.8864 3.1639
C -1.5129 1.4663 -1.5367
H -3.5293 0.8746 -1.9640
C 0.5376 -1.2183 2.4981
C -2.7024 -0.2246 -0.3157
H 0.5931 3.0225 -1.5455
C -1.5849 -0.4123 0.4883
O 1.3800 -2.8158 -0.0602
H 2.7083 0.0252 -0.3608
H 0.2260 -2.1103 1.9582
C -2.6660 0.7189 -1.3326
H -3.5911 -0.8162 -0.1478
H -1.6284 -1.1528 1.2734
P 1.0114 0.1727 1.4095
H 1.3892 2.3558 -0.1177
H 1.4050 -1.4622 3.1109
H 1.5259 1.5356 -1.6767
H -1.4836 2.2010 -2.3310
C -0.3838 1.2936 -0.7398
C 0.8503 2.0991 -1.0306
O 1.3207 -1.3971 -1.7031
C -0.4209 0.3364 0.2920
C 2.2345 -0.6913 0.3011

**Cc1ccccc1S(=O)(=O)N[C@@H]1C[C@@H](F)[C@H](B(O)O)C1, C12H17BFNO4S**

Frequencies (harmonic, cm-1): 16, 18, 32, 41, 53, 78, 99, 123, 132, 160, 179, 222, 240, 259, 263, 304, 310, 323, 375, 388, 415, 442, 462, 475, 498, 511, 522, 546, 552, 573, 585, 612, 629, 635, 666, 704, 726, 774, 797, 820, 876, 892, 898, 908, 960, 972, 980, 1010, 1013, 1032, 1048, 1060, 1064, 1067, 1089, 1093, 1107, 1121, 1142, 1159, 1180, 1188, 1201, 1206, 1229, 1243, 1278, 1299, 1307, 1311, 1318, 1332, 1359, 1369, 1394, 1401, 1420, 1425, 1440, 1461, 1476, 1484, 1490, 1502, 1502, 1516, 1619, 1644, 2996, 3032, 3039, 3053, 3068, 3091, 3110, 3120, 3134, 3150, 3178, 3194, 3207, 3220, 3575, 3844, 3847
Zero-point energy: 774.6 kJ/mol
Entropy at 298.15 K (vibrations below 60 cm^-1 counted as 60): 600.4 J/(mol K)
Rotational constants (GHz): 0.531, 0.179, 0.154

37
C12H17BFNO4S
H 0.7689 0.9658 0.8558
C 1.7966 -0.8285 -1.6611
H 4.3677 0.4787 -4.3737
H -0.4692 0.9247 -0.3865
H -3.8223 1.5538 1.7698
C -1.6395 -1.0099 1.6365
C -0.9960 -0.8205 2.8569
C 2.6087 0.4537 -1.5016
C -1.3695 0.2286 3.6873
C -3.4061 -0.3148 -0.0884
O -2.1778 -3.0336 0.0729
H 2.4008 -1.7299 -1.7144
C 0.5734 0.6867 -0.1786
F 2.0890 2.5626 -0.4630
C -3.0263 0.8853 2.0701
H 1.4076 -1.2374 0.4117
H 1.0060 1.8428 -1.9719
O 3.8112 0.0722 -3.7051
H 1.1969 -0.7839 -2.5751
C 1.5266 1.4489 -1.0968
H -0.2124 -1.5062 3.1421
H -2.7377 -0.1695 -0.9393
H 3.2539 0.3419 -0.6198
C 0.8731 -0.8140 -0.4376
N -0.2888 -1.6680 -0.6412
H 3.6928 2.7550 -2.0300
C -2.6755 -0.1594 1.2161
H -4.1935 0.4317 -0.1612
O 3.9734 2.2182 -2.7750
S -1.0572 -2.3465 0.6269
H -3.8386 -1.3068 -0.1857
H -0.9290 -1.3919 -1.3722
H -0.8709 0.3701 4.6351
H -2.6875 1.9056 3.9236
O -0.0659 -3.0298 1.3907
C -2.3863 1.0846 3.2885
B 3.5036 0.9395 -2.7055

**Cc1ccccc1S(=O)(=O)N[C@@H]1C[C@H](F)[C@H](B(O)O)C1, C12H17BFNO4S**

Frequencies (harmonic, cm-1): 24, 31, 55, 62, 66, 109, 122, 134, 175, 185, 189, 216, 225, 273, 290, 313, 320, 337, 387, 407, 435, 440, 460, 480, 489, 493, 505, 545, 552, 578, 582, 610, 643, 696, 727, 732, 757, 775, 806, 818, 835, 879, 891, 918, 922, 974, 979, 994, 1002, 1009, 1018, 1018, 1037, 1046, 1064, 1068, 1077, 1094, 1133, 1158, 1162, 1182, 1201, 1226, 1229, 1254, 1259, 1272, 1306, 1313, 1314, 1339, 1345, 1364, 1367, 1396, 1401, 1426, 1432, 1463, 1470, 1476, 1489, 1496, 1508, 1515, 1615, 1642, 3051, 3057, 3061, 3064, 3106, 3115, 3127, 3129, 3134, 3143, 3179, 3196, 3204, 3216, 3576, 3844, 3854
Zero-point energy: 775.7 kJ/mol
Entropy at 298.15 K (vibrations below 60 cm^-1 counted as 60): 585.9 J/(mol K)
Rotational constants (GHz): 0.433, 0.285, 0.224

37
C12H17BFNO4S
C -1.0973 0.2309 2.9951
C 2.8064 0.0936 -1.4820
H 0.3941 0.9168 0.1400
C 0.5267 -1.0989 -1.6419
H 3.2636 0.9693 -1.9377
H 3.4336 -0.7743 -1.6671
O -2.2974 1.0898 -0.2473
H 1.2563 1.5934 1.4989
H -1.5405 0.6414 -0.6300
H 1.8918 -0.6758 1.7567
C 0.8191 -0.4975 1.7584
C -0.7328 -1.2214 -2.2342
C 0.4573 0.9025 1.2271
H -0.7831 -1.7300 1.1044
C -0.2635 0.6636 -3.6354
S 0.8561 -2.2459 -0.3219
H 1.6678 1.5475 -3.3856
H -1.5396 0.6077 3.9129
C -1.1339 -0.3393 -3.2271
F -2.0207 -0.7157 2.4888
C 0.9938 0.7687 -3.0551
B -2.1592 1.4950 1.0448
H -0.7144 2.2536 2.4650
H -0.5592 1.3611 -4.4061
O 0.0793 -3.4096 -0.5963
C 1.4267 -0.1002 -2.0491
H -3.9761 2.1579 1.0533
H -2.1117 -0.4384 -3.6747
C 0.2349 -0.4700 3.1709
N 0.2165 -1.6070 1.0220
C -0.8590 1.3103 1.9343
H 2.7857 0.2370 -0.4033
O -3.2140 2.1202 1.6356
O 2.2672 -2.3117 -0.1273
H -1.3837 -2.0217 -1.9125
H 0.8693 0.1521 3.8046
H 0.1398 -1.4549 3.6219